Calculated geometry (gas phase, Å, at the energy minimum):

34
C10H13FN4O5S
C -2.236 -1.762 -0.814
H -0.307 -2.323 -2.756
C -0.551 -0.079 -0.123
H -3.973 -4.006 0.039
N 1.573 4.812 3.676
H -1.530 -0.245 -2.033
H 1.842 1.261 1.013
H 0.066 1.604 -1.309
H 0.706 -0.104 -3.239
C 1.196 3.373 2.088
O -0.892 -3.122 1.017
C 0.498 2.785 0.901
H -3.485 -3.273 1.478
S -1.842 -3.375 -0.017
H 3.199 3.765 4.428
O -1.580 -4.281 -1.087
H -1.356 0.500 0.331
H 2.357 0.894 -1.739
N 2.225 2.884 2.709
O 0.743 4.514 2.594
H 1.962 -1.279 -2.878
C 1.638 0.170 -1.353
F 2.328 -0.606 -0.413
H 0.508 -2.375 -1.203
C 0.521 0.888 -0.621
C -1.083 -0.919 -1.296
O -0.480 3.307 0.406
H -0.126 -0.739 0.634
N 1.087 1.652 0.470
C 2.418 3.821 3.691
C 0.062 -1.705 -1.938
N -3.219 -3.850 0.693
C 1.121 -0.735 -2.450
O -3.394 -1.453 -0.895
SMILES: NS(=O)(=O)C(=O)[C@@H]1CC[C@H](F)[C@H](NC(=O)c2ncno2)C1